Bonds broken and formed (calculated, gas phase, 298.15 K, bond dissociation enthalpies in kcal/mol, machine-learned potential, ±0.6 kcal/mol):

C=CC(CC(=O)O)CC(C=C)c1ccccc1 + ClCl -> C=CC(CCl)CC(C=C)c1ccccc1 + O=C(O)Cl; broken C-C in C=CC(CC(=O)O)CC(C=C)c1ccccc1 93.1, Cl-Cl in ClCl 57.8; formed C-Cl in C=CC(CCl)CC(C=C)c1ccccc1 85.4, C-Cl in O=C(O)Cl 84.1; ΔH 150.9 - 169.5 = -18.6 kcal/mol

CC(=O)OC(=O)C[N+](=O)[O-] + Cl -> CC(=O)OCl + O=CC[N+](=O)[O-]; broken O-C in CC(=O)OC(=O)C[N+](=O)[O-] 89.0, Cl-H in Cl 103.0; formed O-Cl in CC(=O)OCl 47.0, C-H in O=CC[N+](=O)[O-] 90.5; ΔH 192.0 - 137.5 = 54.5 kcal/mol

Brc1cc2cccc(Cc3ccccc3)c2[nH]1 + ClCl -> ClCc1ccccc1 + Clc1cccc2cc(Br)[nH]c12; broken C-C in Brc1cc2cccc(Cc3ccccc3)c2[nH]1 94.3, Cl-Cl in ClCl 57.8; formed C-Cl in ClCc1ccccc1 71.6, C-Cl in Clc1cccc2cc(Br)[nH]c12 98.7; ΔH 152.1 - 170.3 = -18.2 kcal/mol

CC(=O)c1ccc(C(N)=O)cc1 + Br -> CC(=O)Br + NC(=O)c1ccccc1; broken C-C in CC(=O)c1ccc(C(N)=O)cc1 97.7, Br-H in Br 87.2; formed C-Br in CC(=O)Br 69.3, C-H in NC(=O)c1ccccc1 112.9; ΔH 184.9 - 182.2 = 2.7 kcal/mol